Calculated reaction enthalpies from bond strengths (gas phase, 298.15 K, bond dissociation enthalpies in kcal/mol, ±0.5 kcal/mol):

CC(=O)CC(=O)c1cccc(O)c1 + ClCl -> CC(=O)CC(=O)Cl + Oc1cccc(Cl)c1: ΔH -22.5 kcal/mol
  broken: C-C in CC(=O)CC(=O)c1cccc(O)c1 99.4, Cl-Cl in ClCl 57.8
  formed: C-Cl in CC(=O)CC(=O)Cl 83.0, C-Cl in Oc1cccc(Cl)c1 96.7

CN(C)[N+](=O)[O-] + Cl -> CN(CCl)[N+](=O)[O-] + [H][H]: ΔH 14.7 kcal/mol
  broken: C-H in CN(C)[N+](=O)[O-] 93.1, Cl-H in Cl 103.0
  formed: C-Cl in CN(CCl)[N+](=O)[O-] 77.3, H-H in [H][H] 104.1